## Effects of one substituent (calculated, gas phase, 298.15 K, machine-learned potential, ±3 kJ/mol)

### Addition of bromine to the C=C bond with BrBr

substituent: molecule, product, reaction enthalpy (kJ/mol)
- benzyl: C1=CC(Cc2ccccc2)CCC1, BrC1CCCC(Cc2ccccc2)C1Br, -136.0
- amino: NC1C=CCCC1, NC1CCCC(Br)C1Br, -134.6
- 2-hydroxyethyl: OCCC1C=CCCC1, OCCC1CCCC(Br)C1Br, -133.9
- cyclopropyl: C1=CC(C2CC2)CCC1, BrC1CCCC(C2CC2)C1Br, -133.6
- chloromethyl: ClCC1C=CCCC1, ClCC1CCCC(Br)C1Br, -131.0
- trimethylsilyl: C[Si](C)(C)C1C=CCCC1, C[Si](C)(C)C1CCCC(Br)C1Br, -131.0
- acetamido: CC(=O)NC1C=CCCC1, CC(=O)NC1CCCC(Br)C1Br, -130.8
- dihydroxyboryl: OB(O)C1C=CCCC1, OB(O)C1CCCC(Br)C1Br, -130.2
- fluoromethyl: FCC1C=CCCC1, FCC1CCCC(Br)C1Br, -129.6
- formyl: O=CC1C=CCCC1, O=CC1CCCC(Br)C1Br, -126.8
- hydroxymethyl: OCC1C=CCCC1, OCC1CCCC(Br)C1Br, -126.5
- 4-nitrophenyl: O=[N+]([O-])c1ccc(C2C=CCCC2)cc1, O=[N+]([O-])c1ccc(C2CCCC(Br)C2Br)cc1, -125.9
- isopropyl: CC(C)C1C=CCCC1, CC(C)C1CCCC(Br)C1Br, -125.7
- carbamoyl: NC(=O)C1C=CCCC1, NC(=O)C1CCCC(Br)C1Br, -125.1
- phenyl: C1=CC(c2ccccc2)CCC1, BrC1CCCC(c2ccccc2)C1Br, -123.0
- mercapto: SC1C=CCCC1, SC1CCCC(Br)C1Br, -120.3
- carboxy: O=C(O)C1C=CCCC1, O=C(O)C1CCCC(Br)C1Br, -120.2
- 4-cyanophenyl: N#Cc1ccc(C2C=CCCC2)cc1, N#Cc1ccc(C2CCCC(Br)C2Br)cc1, -119.7
- cyano: N#CC1C=CCCC1, N#CC1CCCC(Br)C1Br, -115.5
- methylsulfonyl: CS(=O)(=O)C1C=CCCC1, CS(=O)(=O)C1CCCC(Br)C1Br, -111.6

### Bond dissociation enthalpy

substituent: molecule, product, bond dissociation enthalpy (kJ/mol)
- 4-methylphenyl: Cc1ccc(CCCCC(=O)O)cc1, Cc1ccc([CH]CCCC(=O)O)cc1 + [H], 364.1
- carbamoyl: NC(=O)CCCCC(=O)O, NC(=O)[CH]CCCC(=O)O + [H], 392.2
- hydroxy: O=C(O)CCCCO, O=C(O)CCC[CH]O + [H], 394.8
- acetoxy: CC(=O)OCCCCC(=O)O, CC(=O)O[CH]CCCC(=O)O + [H], 403.2
- nitro: O=C(O)CCCC[N+](=O)[O-], O=C(O)CCC[CH][N+](=O)[O-] + [H], 404.1
- cyclopropyl: O=C(O)CCCCC1CC1, O=C(O)CCC[CH]C1CC1 + [H], 406.6
- allyl: C=CCCCCCC(=O)O, C=CC[CH]CCCC(=O)O + [H], 415.5
- cyanomethyl: N#CCCCCCC(=O)O, N#CC[CH]CCCC(=O)O + [H], 420.3
- H: CCCCC(=O)O, [CH2]CCCC(=O)O + [H], 424.3

### Oxime formation with NO

substituent: molecule, product, reaction enthalpy (kJ/mol)
- methylsulfonyl: CS(=O)(=O)CC(=O)Cc1ccc(N)cc1, CS(=O)(=O)CC(Cc1ccc(N)cc1)=NO + O, -52.6
- carbamoyl: NC(=O)CC(=O)Cc1ccc(N)cc1, NC(=O)CC(Cc1ccc(N)cc1)=NO + O, -49.7
- 2-thienyl: Nc1ccc(CC(=O)Cc2cccs2)cc1, Nc1ccc(CC(Cc2cccs2)=NO)cc1 + O, -47.3
- H: CC(=O)Cc1ccc(N)cc1, CC(Cc1ccc(N)cc1)=NO + O, -47.2
- phenyl: Nc1ccc(CC(=O)Cc2ccccc2)cc1, Nc1ccc(CC(Cc2ccccc2)=NO)cc1 + O, -45.3
- 4-fluorophenyl: Nc1ccc(CC(=O)Cc2ccc(F)cc2)cc1, Nc1ccc(CC(Cc2ccc(F)cc2)=NO)cc1 + O, -44.6
- 4-pyridyl: Nc1ccc(CC(=O)Cc2ccncc2)cc1, Nc1ccc(CC(Cc2ccncc2)=NO)cc1 + O, -43.3